Enthalpies of isomers, computed (isolated molecules, 298.15 K)

C6H4ClF3OS (±0.5 kcal/mol)

isomer                 relative enthalpy (kcal/mol)
CSc1oc(C(F)(F)F)cc1Cl  10.7
FC(F)(F)Oc1ccc(CCl)s1  0.0

C7H16SSi (±0.19 kcal/mol)

isomer                       relative enthalpy (kcal/mol)
CS[C@H]1CC[C@@H]([SiH3])CC1  0.8
CS[C@H]1CC[C@H]([SiH3])CC1   0.0

C9H14ClN5O2 (±0.3 kcal/mol)

isomer                              relative enthalpy (kcal/mol)
Cc1nc(C(N)=O)c(N)n1/C(Cl)=C(/N)CCO  0.0
Cc1nc(C(N)=O)c(N)n1/C(Cl)=C(\N)CCO  2.3

C15H13Br (±0.3 kcal/mol)

isomer                      relative enthalpy (kcal/mol)
Brc1cccc(/C=C/Cc2ccccc2)c1  0.0
Brc1cccc(/C=C\Cc2ccccc2)c1  1.8

C9H15NO3S (±0.2 kcal/mol)

isomer                                relative enthalpy (kcal/mol)
CC(=O)N[C@@H]1CCC=C[C@@H]1S(C)(=O)=O  1.5
CC(=O)N[C@@H]1CCC=C[C@H]1S(C)(=O)=O   0.0

C8H10N8O2S (±0.8 kcal/mol)

isomer                          relative enthalpy (kcal/mol)
NNc1c(CCO)cnnc1NC(=O)c1nnns1    33.6
CN(C)c1nc(NC(=O)Nc2nnno2)cnc1S  0.0